**Computed tautomeric equilibria (gas phase, 298.15 K, ±0.02 eV)**

| tautomer A | tautomer B | ΔH (A to B) (eV) | ΔG (A to B) (eV) | B at equilibrium (%) |
| --- | --- | --- | --- | --- |
| NCC1CC(Br)C(=O)O1 | NCC1CC(Br)=C(O)O1 | 1.044 | 1.028 | <1 |
| NCC1CC(Br)OC1=O | NCC1=C(O)OC(Br)C1 | 0.910 | 0.918 | <1 |
| NCC1CC(C(=O)O)OC1=O | NCC1CC(=C(O)O)OC1=O | 1.048 | 0.989 | <1 |
| NCC1CC(C(=O)O)OC1=O | NCC1=C(O)OC(C(=O)O)C1 | 0.844 | 0.835 | <1 |